**Calculated bond dissociation enthalpy by substituent (gas phase, 298.15 K, ±0.7 kcal/mol)**

| substituent | molecule | product | bond dissociation enthalpy (kcal/mol) |
| --- | --- | --- | --- |
| bromo | O=C(OCCc1ccccc1)c1cccc(Br)c1 | O=C(OCCc1ccccc1)c1[c]c(Br)ccc1 + [H] | 115.0 |
| H | O=C(OCCc1ccccc1)c1ccccc1 | O=C(OCCc1ccccc1)c1[c]cccc1 + [H] | 113.7 |
| hydroxy | O=C(OCCc1ccccc1)c1cccc(O)c1 | O=C(OCCc1ccccc1)c1[c]c(O)ccc1 + [H] | 114.7 |
| mercapto | O=C(OCCc1ccccc1)c1cccc(S)c1 | O=C(OCCc1ccccc1)c1[c]c(S)ccc1 + [H] | 114.1 |
| fluoro | O=C(OCCc1ccccc1)c1cccc(F)c1 | O=C(OCCc1ccccc1)c1[c]c(F)ccc1 + [H] | 116.4 |
| amino | Nc1cccc(C(=O)OCCc2ccccc2)c1 | Nc1[c]c(C(=O)OCCc2ccccc2)ccc1 + [H] | 114.4 |
| methyl | Cc1cccc(C(=O)OCCc2ccccc2)c1 | Cc1[c]c(C(=O)OCCc2ccccc2)ccc1 + [H] | 113.6 |
| chloro | O=C(OCCc1ccccc1)c1cccc(Cl)c1 | O=C(OCCc1ccccc1)c1[c]c(Cl)ccc1 + [H] | 115.6 |